# Calculated reaction thermochemistry (gas phase, 298.15 K, ±0.7 kcal/mol)

{"reaction": "FC(F)CCc1ccc(C(F)(F)F)cc1 + methane (C) -> CCCc1ccc(C(F)(F)F)cc1 + FCF", "type": "exchange of groups with methane", "reaction_enthalpy_kcal_per_mol": 9.1, "delta_g_kcal_per_mol": 6.7}
{"reaction": "FC(F)CCc1ccc(C(F)(F)F)cc1 + nitric acid (O[N+](=O)[O-]) -> O=[N+]([O-])c1cc(C(F)(F)F)ccc1CCC(F)F + water (O)", "type": "nitration of the aromatic ring with nitric acid", "reaction_enthalpy_kcal_per_mol": -26.3, "delta_g_kcal_per_mol": -24.5}
{"reaction": "FC(F)CCc1ccc(C(F)(F)F)cc1 + nitric acid (O[N+](=O)[O-]) -> O=[N+]([O-])c1cc(CCC(F)F)ccc1C(F)(F)F + water (O)", "type": "nitration of the aromatic ring with nitric acid", "reaction_enthalpy_kcal_per_mol": -21.8, "delta_g_kcal_per_mol": -20.2}
{"reaction": "FC(F)CCc1ccc(C(F)(F)F)cc1 + chlorine (ClCl) -> FC(F)CCc1ccc(C(F)(F)F)c(Cl)c1 + hydrogen chloride (Cl)", "type": "chlorination of the aromatic ring", "reaction_enthalpy_kcal_per_mol": -26.1, "delta_g_kcal_per_mol": -25.2}
{"reaction": "FC(F)CCc1ccc(C(F)(F)F)cc1 + chlorine (ClCl) -> FC(F)(Cl)CCc1ccc(C(F)(F)F)cc1 + hydrogen chloride (Cl)", "type": "chlorination of a saturated carbon", "reaction_enthalpy_kcal_per_mol": -30.2, "delta_g_kcal_per_mol": -29.2}
{"reaction": "FC(F)CCc1ccc(C(F)(F)F)cc1 + chlorine (ClCl) -> FC(F)CCc1ccc(C(F)(F)F)cc1Cl + hydrogen chloride (Cl)", "type": "chlorination of the aromatic ring", "reaction_enthalpy_kcal_per_mol": -29.1, "delta_g_kcal_per_mol": -28.2}
{"reaction": "FC(F)CCc1ccc(C(F)(F)F)cc1 + chlorine (ClCl) -> FC(F)CC(Cl)c1ccc(C(F)(F)F)cc1 + hydrogen chloride (Cl)", "type": "chlorination of a saturated carbon", "reaction_enthalpy_kcal_per_mol": -28.4, "delta_g_kcal_per_mol": -27.8}
{"reaction": "FC(F)CCc1ccc(C(F)(F)F)cc1 + methane (C) -> CC(F)F + CCc1ccc(C(F)(F)F)cc1", "type": "exchange of groups with methane", "reaction_enthalpy_kcal_per_mol": 1.9, "delta_g_kcal_per_mol": -0.9}
{"reaction": "FC(F)CCc1ccccc1 + nitric acid (O[N+](=O)[O-]) -> O=[N+]([O-])c1ccc(CCC(F)F)cc1 + water (O)", "type": "nitration of the aromatic ring with nitric acid", "reaction_enthalpy_kcal_per_mol": -30.3, "delta_g_kcal_per_mol": -28.8}
{"reaction": "FC(F)CCc1ccccc1 + chlorine (ClCl) -> FC(F)CCc1ccc(Cl)cc1 + hydrogen chloride (Cl)", "type": "chlorination of the aromatic ring", "reaction_enthalpy_kcal_per_mol": -29.2, "delta_g_kcal_per_mol": -28.6}
{"reaction": "FC(F)CCc1ccccc1 + chlorine (ClCl) -> FC(F)C(Cl)Cc1ccccc1 + hydrogen chloride (Cl)", "type": "chlorination of a saturated carbon", "reaction_enthalpy_kcal_per_mol": -27.3, "delta_g_kcal_per_mol": -26.6}
{"reaction": "FC(F)CCc1ccccc1 + chlorine (ClCl) -> FC(F)CCc1ccccc1Cl + hydrogen chloride (Cl)", "type": "chlorination of the aromatic ring", "reaction_enthalpy_kcal_per_mol": -30.0, "delta_g_kcal_per_mol": -29.2}
{"reaction": "FC(F)CCc1ccccc1 + methane (C) -> CCCc1ccccc1 + FCF", "type": "exchange of groups with methane", "reaction_enthalpy_kcal_per_mol": 9.8, "delta_g_kcal_per_mol": 7.6}
{"reaction": "FC(F)CCc1ccccc1 + methane (C) -> CCC(F)F + toluene (Cc1ccccc1)", "type": "exchange of groups with methane", "reaction_enthalpy_kcal_per_mol": 2.8, "delta_g_kcal_per_mol": -0.2}
{"reaction": "FC(F)CCc1ccccc1 + nitric acid (O[N+](=O)[O-]) -> O=[N+]([O-])c1cccc(CCC(F)F)c1 + water (O)", "type": "nitration of the aromatic ring with nitric acid", "reaction_enthalpy_kcal_per_mol": -30.2, "delta_g_kcal_per_mol": -28.6}
{"reaction": "FC(F)CCc1ccccc1 + chlorine (ClCl) -> FC(F)(Cl)CCc1ccccc1 + hydrogen chloride (Cl)", "type": "chlorination of a saturated carbon", "reaction_enthalpy_kcal_per_mol": -30.2, "delta_g_kcal_per_mol": -29.3}
{"reaction": "FCCC1CO1 + chlorine (ClCl) -> FCC(Cl)C1CO1 + hydrogen chloride (Cl)", "type": "chlorination of a saturated carbon", "reaction_enthalpy_kcal_per_mol": -28.1, "delta_g_kcal_per_mol": -27.4}
{"reaction": "FCCC1CO1 + chlorine (ClCl) -> FCCC1OC1Cl + hydrogen chloride (Cl)", "type": "chlorination of a saturated carbon", "reaction_enthalpy_kcal_per_mol": -30.6, "delta_g_kcal_per_mol": -30.1}
{"reaction": "FCCC1CO1 + water (O) -> OCC(O)CCF", "type": "opening of the epoxide with water", "reaction_enthalpy_kcal_per_mol": -22.9, "delta_g_kcal_per_mol": -11.3}
{"reaction": "FCCC1CO1 + methane (C) -> methyloxirane (CC1CO1) + CCF", "type": "exchange of groups with methane", "reaction_enthalpy_kcal_per_mol": 2.1, "delta_g_kcal_per_mol": 0.3}
{"reaction": "FCCC1CO1 + methane (C) -> ethyloxirane (CCC1CO1) + fluoromethane (CF)", "type": "exchange of groups with methane", "reaction_enthalpy_kcal_per_mol": 5.9, "delta_g_kcal_per_mol": 4.7}